## Conformers (calculated, isolated molecules, atoms numbered as in the SMILES, hydrogens last, machine-learned potential, ±0.4 kJ/mol)

### C[C@H]1CC[C@H]2[C@@H]1OCCC[C@@]2(/C=C\c1cccnn1)S(C)(=O)=O

conformer: shape, energy above the lowest (kJ/mol)
1: C10-C11-C12-C13 -144°; C12-C13-C14-C15 133°; C10-C11-S20-C21 172°, 0.00
2: C10-C11-C12-C13 -143°; C12-C13-C14-C15 136°; C10-C11-S20-C21 168°, 1.15
3: C10-C11-C12-C13 -151°; C12-C13-C14-C15 -65°; C10-C11-S20-C21 44°, 3.85
4: C10-C11-C12-C13 -149°; C12-C13-C14-C15 -60°; C10-C11-S20-C21 47°, 6.56

### C[C@H]1CC[C@H]2[C@@H]3C[C@H](CN)S[C@H]3C[C@@H]([Si](C)(C)C)[C@@H]2C1

1: C7-C8-C9-N10 -61°; C8-C9-N10-H36 -66°; C13-C14-Si15-C16 -30°; C1 on C2 axial; C6 on C5 equatorial; C14 on C19 equatorial; C4 on C5 equatorial; C7 on C6 equatorial; S11 on C12 equatorial; Si15 on C14 equatorial; C20 on C19 equatorial, 0.00
2: C7-C8-C9-N10 -179°; C8-C9-N10-H36 60°; C13-C14-Si15-C16 -150°; C1 on C2 axial; C6 on C5 equatorial; C14 on C19 equatorial; C4 on C5 equatorial; C7 on C6 equatorial; S11 on C12 equatorial; Si15 on C14 equatorial; C20 on C19 equatorial, 1.03
3: C7-C8-C9-N10 -62°; C8-C9-N10-H36 -51°; C13-C14-Si15-C16 -31°; C1 on C2 axial; C6 on C5 equatorial; C14 on C19 equatorial; C4 on C5 equatorial; C7 on C6 equatorial; S11 on C12 equatorial; Si15 on C14 equatorial; C20 on C19 equatorial, 2.02
4: C7-C8-C9-N10 64°; C8-C9-N10-H36 -72°; C13-C14-Si15-C16 -150°; C1 on C2 axial; C6 on C5 equatorial; C14 on C19 equatorial; C4 on C5 equatorial; C7 on C6 equatorial; S11 on C12 equatorial; Si15 on C14 equatorial; C20 on C19 equatorial, 4.57
5: C7-C8-C9-N10 65°; C8-C9-N10-H36 -59°; C13-C14-Si15-C16 -148°; C1 on C2 axial; C6 on C5 equatorial; C14 on C19 equatorial; C4 on C5 equatorial; C7 on C6 equatorial; S11 on C12 equatorial; Si15 on C14 equatorial; C20 on C19 equatorial, 4.63

### C[C@H]1CC[C@@H]2[C@H](C1)[C@@H]([Si](C)(C)C)C[C@H]1S[C@H](CN)C[C@H]21

1: C6-C8-Si9-C10 -79°; S15-C16-C17-N18 -61°; C16-C17-N18-H49 -178°, 0.00
2: C6-C8-Si9-C10 45°; S15-C16-C17-N18 59°; C16-C17-N18-H49 -61°, 0.98
3: C6-C8-Si9-C10 163°; S15-C16-C17-N18 62°; C16-C17-N18-H49 175°, 1.73
4: C6-C8-Si9-C10 163°; S15-C16-C17-N18 -60°; C16-C17-N18-H49 -67°, 1.83
5: C6-C8-Si9-C10 44°; S15-C16-C17-N18 176°; C16-C17-N18-H49 72°, 4.09